# Electron affinities of radicals, computed (gas phase, 298.15 K, from a machine-learned potential, ±2 kJ/mol)

radical: anion | electron affinity (kJ/mol)
COC(=O)N1CCC([NH])CC1=O: COC(=O)N1CCC([NH-])CC1=O | 143.1
COC1[CH]C(=O)N(C)CC1: COC1[CH-]C(=O)N(C)CC1 | 167.7
COC1[CH]C(=O)N(C2CC2)CC1: COC1[CH-]C(=O)N(C2CC2)CC1 | 170.1
COC1[CH]C(=O)N(C(C)(C)C)CC1: COC1[CH-]C(=O)N(C(C)(C)C)CC1 | 176.4
[CH2]C(=O)N1CCC(OC)CC1=O: [CH2-]C(=O)N1CCC(OC)CC1=O | 193.1
COC(=O)N1CCC(N)[CH]C1=O: COC(=O)N1CCC(N)[CH-]C1=O | 202.3
COC(=O)N1CCC(SC)[CH]C1=O: COC(=O)N1CCC(SC)[CH-]C1=O | 208.6
COC1[CH]C(=O)N(Br)CC1: COC1[CH-]C(=O)N(Br)CC1 | 214.4
COC(=O)N1CCC(S)[CH]C1=O: COC(=O)N1CCC(S)[CH-]C1=O | 220.9
COC1[CH]C(=O)N(C(N)=O)CC1: COC1[CH-]C(=O)N(C(N)=O)CC1 | 226.5
COC1[CH]C(=O)N(C(C)=O)CC1: COC1[CH-]C(=O)N(C(C)=O)CC1 | 231.5
COC(=O)N1CCC(F)[CH]C1=O: COC(=O)N1CCC(F)[CH-]C1=O | 241.2
COC1[CH]C(=O)N(C=O)CC1: COC1[CH-]C(=O)N(C=O)CC1 | 243.9
COC(=O)N1CCC([S])CC1=O: COC(=O)N1CCC([S-])CC1=O | 253.8
COC1[CH]C(=O)N(C(=O)O)CC1: COC1[CH-]C(=O)N(C(=O)O)CC1 | 281.8
COC1CCN(C([NH])=O)C(=O)C1: COC1CCN(C([NH-])=O)C(=O)C1 | 283.7
COC1CCN(C([O])=O)C(=O)C1: COC1CCN(C(=O)[O-])C(=O)C1 | 346.1